Vibrations, computed (isolated molecules, harmonic)

CP(C)(=O)[C@@H]1CCC[C@H]1CO, C8H17O2P:

Harmonic vibrations (cm^-1): 36, 74, 106, 149, 181, 186, 199, 207, 217, 255, 276, 311, 336, 380, 409, 444, 552, 608, 694, 736, 752, 760, 800, 845, 872, 905, 908, 921, 934, 960, 967, 1014, 1030, 1062, 1092, 1122, 1134, 1162, 1198, 1209, 1243, 1251, 1293, 1299, 1307, 1325, 1328, 1336, 1343, 1355, 1380, 1409, 1455, 1462, 1466, 1476, 1481, 1494, 1499, 1507, 1521, 2986, 3003, 3019, 3034, 3044, 3045, 3048, 3064, 3074, 3093, 3101, 3118, 3138, 3141, 3142, 3145, 3588
Zero-point energy: 154.4 kcal/mol
Entropy at 298.15 K (vibrations below 60 cm^-1 counted as 60): 461.3 J/(mol K)
Rotational constants (GHz): 1.194, 0.881, 0.605

CS(=O)(=O)[C@@H]1CCC[C@@H]1C#N, C7H11NO2S:

Harmonic vibrations (cm^-1): 50, 109, 124, 134, 189, 203, 221, 256, 299, 325, 375, 468, 489, 516, 541, 615, 634, 728, 775, 824, 848, 909, 931, 976, 980, 985, 1032, 1037, 1079, 1124, 1151, 1184, 1209, 1239, 1275, 1288, 1304, 1341, 1346, 1350, 1360, 1371, 1377, 1461, 1470, 1494, 1498, 1519, 2291, 3049, 3058, 3063, 3081, 3090, 3092, 3126, 3138, 3151, 3166, 3186
Zero-point energy: 112.2 kcal/mol
Entropy at 298.15 K (vibrations below 60 cm^-1 counted as 60): 429.0 J/(mol K)
Rotational constants (GHz): 1.250, 1.104, 0.728

CS(=O)(=O)[C@@H]1CCC[C@H]1C#N, C7H11NO2S:

Harmonic vibrations (cm^-1): 42, 58, 125, 146, 181, 198, 234, 285, 294, 313, 370, 482, 493, 515, 541, 547, 614, 719, 781, 868, 897, 910, 933, 969, 970, 982, 1021, 1054, 1098, 1104, 1150, 1179, 1200, 1253, 1262, 1285, 1321, 1336, 1344, 1358, 1359, 1374, 1387, 1457, 1463, 1498, 1500, 1516, 2290, 3054, 3062, 3062, 3066, 3073, 3099, 3122, 3128, 3134, 3169, 3175
Zero-point energy: 112.1 kcal/mol
Entropy at 298.15 K (vibrations below 60 cm^-1 counted as 60): 434.4 J/(mol K)
Rotational constants (GHz): 1.315, 0.910, 0.639

CS(=O)(=O)[C@@H]1CCC[C@@H]1C(F)(F)F, C7H11F3O2S:

Harmonic vibrations (cm^-1): 55, 83, 113, 120, 136, 185, 191, 224, 244, 286, 301, 343, 370, 429, 477, 506, 532, 580, 628, 645, 710, 731, 776, 815, 851, 907, 925, 969, 977, 985, 986, 1042, 1063, 1135, 1150, 1167, 1186, 1196, 1214, 1243, 1282, 1304, 1309, 1323, 1344, 1353, 1360, 1366, 1372, 1432, 1459, 1470, 1495, 1502, 1522, 3048, 3062, 3072, 3080, 3090, 3096, 3125, 3140, 3148, 3167, 3212
Zero-point energy: 116.7 kcal/mol
Entropy at 298.15 K (vibrations below 60 cm^-1 counted as 60): 463.3 J/(mol K)
Rotational constants (GHz): 1.048, 0.655, 0.506

CS(=O)(=O)[C@@H]1CCC[C@H]1C1CC1, C9H16O2S:

Harmonic vibrations (cm^-1): 43, 57, 76, 131, 168, 183, 203, 252, 262, 290, 323, 342, 387, 454, 515, 535, 551, 644, 756, 778, 810, 831, 838, 882, 905, 928, 929, 941, 964, 970, 980, 998, 1044, 1053, 1063, 1082, 1101, 1133, 1137, 1175, 1189, 1203, 1215, 1228, 1246, 1275, 1296, 1308, 1328, 1337, 1349, 1354, 1361, 1376, 1437, 1463, 1464, 1477, 1490, 1498, 1513, 1520, 3044, 3051, 3052, 3061, 3064, 3074, 3105, 3109, 3116, 3139, 3142, 3147, 3167, 3174, 3228, 3241
Zero-point energy: 152.3 kcal/mol
Entropy at 298.15 K (vibrations below 60 cm^-1 counted as 60): 459.0 J/(mol K)
Rotational constants (GHz): 1.173, 0.692, 0.522

CS(=O)(=O)[C@@H]1CCC[C@H]1P(=O)(O)O, C6H13O5PS:

Harmonic vibrations (cm^-1): 34, 51, 88, 136, 161, 170, 190, 207, 231, 247, 267, 283, 344, 346, 380, 400, 455, 483, 512, 533, 547, 606, 616, 711, 773, 840, 876, 896, 912, 938, 958, 963, 972, 978, 986, 1044, 1054, 1088, 1100, 1144, 1159, 1170, 1178, 1238, 1270, 1293, 1308, 1311, 1334, 1347, 1354, 1356, 1359, 1368, 1462, 1462, 1488, 1499, 1513, 3043, 3053, 3060, 3064, 3064, 3076, 3112, 3122, 3128, 3170, 3180, 3565, 3852
Zero-point energy: 129.3 kcal/mol
Entropy at 298.15 K (vibrations below 60 cm^-1 counted as 60): 487.3 J/(mol K)
Rotational constants (GHz): 0.966, 0.532, 0.415